Conformers, calculated (gas phase, atoms numbered as in the SMILES, hydrogens last, from a machine-learned potential, ±0.4 kJ/mol)

**CC[C@@]12OCC[C@@H]1C[C@H]2/C=N/OC(C)C**

| conformer | shape | energy above the lowest (kJ/mol) |
| --- | --- | --- |
| 1 | C1-C2-C3-O4 -60°; C8-C9-C10-N11 2°; C10-N11-O12-C13 -175°; N11-O12-C13-C14 -167° | 0.00 |
| 2 | C1-C2-C3-O4 -61°; C8-C9-C10-N11 -4°; C10-N11-O12-C13 179°; N11-O12-C13-C14 -170° | 0.27 |
| 3 | C1-C2-C3-O4 55°; C8-C9-C10-N11 17°; C10-N11-O12-C13 -175°; N11-O12-C13-C14 70° | 1.51 |
| 4 | C1-C2-C3-O4 57°; C8-C9-C10-N11 -135°; C10-N11-O12-C13 174°; N11-O12-C13-C14 -69° | 2.65 |
| 5 | C1-C2-C3-O4 -60°; C8-C9-C10-N11 3°; C10-N11-O12-C13 -178°; N11-O12-C13-C14 64° | 3.78 |

**CC[C@@]12OCC[C@@H]1C[C@H]2/C=N\OC(C)C**

| conformer | shape | energy above the lowest (kJ/mol) |
| --- | --- | --- |
| 1 | C1-C2-C3-O4 -59°; C8-C9-C10-N11 -176°; C10-N11-O12-C13 176°; N11-O12-C13-C14 -72° | 0.00 |
| 2 | C1-C2-C3-O4 54°; C8-C9-C10-N11 -156°; C10-N11-O12-C13 177°; N11-O12-C13-C14 -71° | 2.24 |
| 3 | C1-C2-C3-O4 -59°; C8-C9-C10-N11 -175°; C10-N11-O12-C13 -180°; N11-O12-C13-C14 -61° | 4.20 |
| 4 | C1-C2-C3-O4 -65°; C8-C9-C10-N11 42°; C10-N11-O12-C13 -178°; N11-O12-C13-C14 73° | 4.57 |
| 5 | C1-C2-C3-O4 -168°; C8-C9-C10-N11 -179°; C10-N11-O12-C13 -177°; N11-O12-C13-C14 72° | 4.91 |

**CC[C@@]12OCC[C@@H]1NC[C@@]1(C(=O)OC)CCCN[C@@H]12**

| conformer | shape | energy above the lowest (kJ/mol) |
| --- | --- | --- |
| 1 | C1-C2-C3-O4 172°; C9-C10-C11-O12 7°; C10-C11-O13-C14 176°; C2 on C3 equatorial; O4 on C3 axial; C6 on C7 equatorial; C11 on C10 axial; C15 on C10 equatorial; N18 on C19 equatorial; C9 on C10 equatorial; C11 on C10 axial; C3 on C19 equatorial; hydrogen bond N8-H···O12 2.23 Å | 0.00 |
| 2 | C1-C2-C3-O4 24°; C9-C10-C11-O12 7°; C10-C11-O13-C14 176°; C2 on C3 equatorial; O4 on C3 axial; C6 on C7 equatorial; C11 on C10 axial; C15 on C10 equatorial; N18 on C19 equatorial; C9 on C10 equatorial; C11 on C10 axial; C3 on C19 equatorial; hydrogen bond N8-H···O12 2.23 Å | 5.49 |
| 3 | C1-C2-C3-O4 28°; C9-C10-C11-O12 -176°; C10-C11-O13-C14 180°; C2 on C3 equatorial; O4 on C3 axial; C6 on C7 equatorial; C11 on C10 axial; C15 on C10 equatorial; N18 on C19 equatorial; C9 on C10 equatorial; C11 on C10 axial; C3 on C19 equatorial; hydrogen bond N18-H···O12 2.27 Å | 9.46 |
| 4 | C1-C2-C3-O4 172°; C9-C10-C11-O12 1°; C10-C11-O13-C14 176°; C2 on C3 equatorial; O4 on C3 axial; C6 on C7 equatorial; C11 on C10 axial; C15 on C10 equatorial; N18 on C19 equatorial; C9 on C10 equatorial; C11 on C10 axial; C3 on C19 equatorial; hydrogen bond N8-H···O12 2.18 Å | 19.18 |

**CC[C@@]12OCC[C@@H]1NC[C@@]1(C(=O)OC)CCCN[C@H]12**

| conformer | shape | energy above the lowest (kJ/mol) |
| --- | --- | --- |
| 1 | C1-C2-C3-O4 65°; C9-C10-C11-O12 -180°; C10-C11-O13-C14 -179°; C2 on C3 equatorial; O4 on C3 axial; C6 on C7 equatorial; C11 on C10 axial; C15 on C10 equatorial; N18 on C19 axial; C9 on C10 axial; C11 on C10 equatorial; C3 on C19 equatorial | 0.00 |
| 2 | C1-C2-C3-O4 65°; C9-C10-C11-O12 17°; C10-C11-O13-C14 177°; C2 on C3 equatorial; O4 on C3 axial; C6 on C7 equatorial; C11 on C10 axial; C15 on C10 equatorial; N18 on C19 axial; C9 on C10 axial; C11 on C10 equatorial; C3 on C19 equatorial | 8.21 |
| 3 | C1-C2-C3-O4 -15°; C9-C10-C11-O12 179°; C10-C11-O13-C14 -179°; C2 on C3 equatorial; O4 on C3 axial; C6 on C7 equatorial; C11 on C10 axial; C15 on C10 equatorial; N18 on C19 axial; C9 on C10 axial; C11 on C10 equatorial; C3 on C19 equatorial | 14.41 |

**CC[C@@]12OCC[C@@H]1NC[C@]1(C(=O)OC)CCCN[C@@H]12**

| conformer | shape | energy above the lowest (kJ/mol) |
| --- | --- | --- |
| 1 | C1-C2-C3-O4 173°; C9-C10-C11-O12 106°; C10-C11-O13-C14 177° | 0.00 |
| 2 | C1-C2-C3-O4 173°; C9-C10-C11-O12 127°; C10-C11-O13-C14 -179° | 1.95 |
| 3 | C1-C2-C3-O4 39°; C9-C10-C11-O12 107°; C10-C11-O13-C14 177° | 3.17 |
| 4 | C1-C2-C3-O4 173°; C9-C10-C11-O12 -114°; C10-C11-O13-C14 -176° | 3.41 |
| 5 | C1-C2-C3-O4 168°; C9-C10-C11-O12 81°; C10-C11-O13-C14 175° | 7.44 |

**CC[C@@]12OCC[C@@H]1NC[C@]1(C(=O)OC)CCCN[C@H]12**

| conformer | shape | energy above the lowest (kJ/mol) |
| --- | --- | --- |
| 1 | C1-C2-C3-O4 -47°; C9-C10-C11-O12 -3°; C10-C11-O13-C14 -179°; C2 on C3 axial; O4 on C3 equatorial; C6 on C7 axial; C11 on C10 axial; C15 on C10 equatorial; N18 on C19 equatorial; C9 on C10 equatorial; C11 on C10 axial; C3 on C19 equatorial | 0.00 |
| 2 | C1-C2-C3-O4 59°; C9-C10-C11-O12 -4°; C10-C11-O13-C14 -178°; C2 on C3 axial; O4 on C3 equatorial; C6 on C7 axial; C11 on C10 axial; C15 on C10 equatorial; N18 on C19 equatorial; C9 on C10 equatorial; C11 on C10 axial; C3 on C19 equatorial | 5.31 |
| 3 | C1-C2-C3-O4 -44°; C9-C10-C11-O12 -178°; C10-C11-O13-C14 -179°; C2 on C3 axial; O4 on C3 equatorial; C6 on C7 axial; C11 on C10 axial; C15 on C10 equatorial; N18 on C19 equatorial; C9 on C10 equatorial; C11 on C10 axial; C3 on C19 equatorial | 6.75 |
| 4 | C1-C2-C3-O4 -69°; C9-C10-C11-O12 -139°; C10-C11-O13-C14 178° | 18.80 |
| 5 | C1-C2-C3-O4 -56°; C9-C10-C11-O12 109°; C10-C11-O13-C14 177° | 20.23 |